## Isomers, computed (gas phase, 298.15 K)

### C11H11FO3 (±3 kJ/mol)

{"isomer": "O=C(O)CCO/C=C/c1ccc(F)cc1", "relative_enthalpy_kj_per_mol": 0.0}
{"isomer": "CO[C@H]1COC(=O)[C@@H]1c1ccc(F)cc1", "relative_enthalpy_kj_per_mol": 4.5}
{"isomer": "COc1ccc([C@H]2COC(=O)[C@@H]2F)cc1", "relative_enthalpy_kj_per_mol": 12.3}
{"isomer": "COc1ccc([C@H](O)/C=C/C(=O)F)cc1", "relative_enthalpy_kj_per_mol": 32.4}

### C5H5F5O (±0.9 kJ/mol)

{"isomer": "FC(F)/C=C/COC(F)(F)F", "relative_enthalpy_kj_per_mol": 0.0}
{"isomer": "FC(F)/C=C\\COC(F)(F)F", "relative_enthalpy_kj_per_mol": 11.2}

### C10H13NS (±0.9 kJ/mol)

{"isomer": "C(=C\\[C@H]1CCCS1)/c1cc[nH]c1", "relative_enthalpy_kj_per_mol": 0.0}
{"isomer": "C(=C/[C@H]1CCCS1)/c1cc[nH]c1", "relative_enthalpy_kj_per_mol": 4.3}